Effects of one substituent, computed (isolated molecules, 298.15 K, ±0.02 eV)

Deprotonation enthalpy

{"substituent": "H", "molecule": "NC(O)CC(=O)O", "product": "NC(O)[CH-]C(=O)O", "deprotonation_enthalpy_ev": 15.543}
{"substituent": "methyl", "molecule": "CC(N)(O)CC(=O)O", "product": "CC(N)(O)[CH-]C(=O)O", "deprotonation_enthalpy_ev": 15.550}
{"substituent": "allyl", "molecule": "C=CCC(N)(O)CC(=O)O", "product": "C=CCC(N)(O)[CH-]C(=O)O", "deprotonation_enthalpy_ev": 15.462}
{"substituent": "dimethylphosphino", "molecule": "CP(C)C(N)(O)CC(=O)O", "product": "CP(C)C(N)(O)[CH-]C(=O)O", "deprotonation_enthalpy_ev": 15.179}
{"substituent": "4-chlorophenyl", "molecule": "NC(O)(CC(=O)O)c1ccc(Cl)cc1", "product": "NC(O)([CH-]C(=O)O)c1ccc(Cl)cc1", "deprotonation_enthalpy_ev": 15.124}
{"substituent": "cyanomethyl", "molecule": "N#CCC(N)(O)CC(=O)O", "product": "N#CCC(N)(O)[CH-]C(=O)O", "deprotonation_enthalpy_ev": 15.095}

{"substituent": "isopropyl", "molecule": "CC(=O)NCNCC(C)C", "product": "CC(=O)NC[N-]CC(C)C", "deprotonation_enthalpy_ev": 16.309}
{"substituent": "acetamido", "molecule": "CC(=O)NCNCNC(C)=O", "product": "CC(=O)NC[N-]CNC(C)=O", "deprotonation_enthalpy_ev": 16.156}
{"substituent": "cyano", "molecule": "CC(=O)NCNCC#N", "product": "CC(=O)NC[N-]CC#N", "deprotonation_enthalpy_ev": 15.827}
{"substituent": "hydroxy", "molecule": "CC(=O)NCNCO", "product": "CC(=O)NC[N-]CO", "deprotonation_enthalpy_ev": 16.077}
{"substituent": "dimethylamino", "molecule": "CC(=O)NCNCN(C)C", "product": "CC(=O)NC[N-]CN(C)C", "deprotonation_enthalpy_ev": 16.205}
{"substituent": "H", "molecule": "CNCNC(C)=O", "product": "C[N-]CNC(C)=O", "deprotonation_enthalpy_ev": 16.403}
{"substituent": "methoxycarbonyl", "molecule": "COC(=O)CNCNC(C)=O", "product": "COC(=O)C[N-]CNC(C)=O", "deprotonation_enthalpy_ev": 16.191}
{"substituent": "acetyl", "molecule": "CC(=O)CNCNC(C)=O", "product": "CC(=O)C[N-]CNC(C)=O", "deprotonation_enthalpy_ev": 16.171}
{"substituent": "tert-butyl", "molecule": "CC(=O)NCNCC(C)(C)C", "product": "CC(=O)NC[N-]CC(C)(C)C", "deprotonation_enthalpy_ev": 16.300}
{"substituent": "benzyl", "molecule": "CC(=O)NCNCCc1ccccc1", "product": "CC(=O)NC[N-]CCc1ccccc1", "deprotonation_enthalpy_ev": 16.245}
{"substituent": "hydroxymethyl", "molecule": "CC(=O)NCNCCO", "product": "CC(=O)NC[N-]CCO", "deprotonation_enthalpy_ev": 15.988}
{"substituent": "carbamoyl", "molecule": "CC(=O)NCNCC(N)=O", "product": "CC(=O)NC[N-]CC(N)=O", "deprotonation_enthalpy_ev": 15.864}
{"substituent": "amino", "molecule": "CC(=O)NCNCN", "product": "CC(=O)NC[N-]CN", "deprotonation_enthalpy_ev": 16.269}
{"substituent": "methoxy", "molecule": "COCNCNC(C)=O", "product": "COC[N-]CNC(C)=O", "deprotonation_enthalpy_ev": 16.024}
{"substituent": "ethyl", "molecule": "CCCNCNC(C)=O", "product": "CCC[N-]CNC(C)=O", "deprotonation_enthalpy_ev": 16.325}
{"substituent": "formyl", "molecule": "CC(=O)NCNCC=O", "product": "CC(=O)NC[N-]CC=O", "deprotonation_enthalpy_ev": 16.102}
{"substituent": "trifluoromethyl", "molecule": "CC(=O)NCNCC(F)(F)F", "product": "CC(=O)NC[N-]CC(F)(F)F", "deprotonation_enthalpy_ev": 15.940}
{"substituent": "cyclopropyl", "molecule": "CC(=O)NCNCC1CC1", "product": "CC(=O)NC[N-]CC1CC1", "deprotonation_enthalpy_ev": 16.311}
{"substituent": "aminomethyl", "molecule": "CC(=O)NCNCCN", "product": "CC(=O)NC[N-]CCN", "deprotonation_enthalpy_ev": 16.253}
{"substituent": "methyl", "molecule": "CCNCNC(C)=O", "product": "CC[N-]CNC(C)=O", "deprotonation_enthalpy_ev": 16.356}

Loss of hydrogen from the alcohol

{"substituent": "chloro", "molecule": "O=C(OCF)C(O)Cl", "product": "O=C(Cl)C(=O)OCF + [H][H]", "reaction_enthalpy_ev": 0.891}
{"substituent": "trifluoromethyl", "molecule": "O=C(OCF)C(O)C(F)(F)F", "product": "O=C(OCF)C(=O)C(F)(F)F + [H][H]", "reaction_enthalpy_ev": 1.348}
{"substituent": "fluoro", "molecule": "O=C(OCF)C(O)F", "product": "O=C(F)C(=O)OCF + [H][H]", "reaction_enthalpy_ev": 0.738}
{"substituent": "nitro", "molecule": "O=C(OCF)C(O)[N+](=O)[O-]", "product": "O=C(OCF)C(=O)[N+](=O)[O-] + [H][H]", "reaction_enthalpy_ev": 1.282}
{"substituent": "ethynyl", "molecule": "C#CC(O)C(=O)OCF", "product": "C#CC(=O)C(=O)OCF + [H][H]", "reaction_enthalpy_ev": 0.990}
{"substituent": "hydroxy", "molecule": "O=C(OCF)C(O)O", "product": "O=C(O)C(=O)OCF + [H][H]", "reaction_enthalpy_ev": 0.369}
{"substituent": "acetoxy", "molecule": "CC(=O)OC(O)C(=O)OCF", "product": "CC(=O)OC(=O)C(=O)OCF + [H][H]", "reaction_enthalpy_ev": 0.822}
{"substituent": "methyl", "molecule": "CC(O)C(=O)OCF", "product": "CC(=O)C(=O)OCF + [H][H]", "reaction_enthalpy_ev": 0.941}
{"substituent": "vinyl", "molecule": "C=CC(O)C(=O)OCF", "product": "C=CC(=O)C(=O)OCF + [H][H]", "reaction_enthalpy_ev": 0.899}
{"substituent": "cyano", "molecule": "N#CC(O)C(=O)OCF", "product": "N#CC(=O)C(=O)OCF + [H][H]", "reaction_enthalpy_ev": 1.191}
{"substituent": "cyclopropyl", "molecule": "O=C(OCF)C(O)C1CC1", "product": "O=C(OCF)C(=O)C1CC1 + [H][H]", "reaction_enthalpy_ev": 0.840}
{"substituent": "carbamoyl", "molecule": "NC(=O)C(O)C(=O)OCF", "product": "NC(=O)C(=O)C(=O)OCF + [H][H]", "reaction_enthalpy_ev": 1.195}
{"substituent": "isopropyl", "molecule": "CC(C)C(O)C(=O)OCF", "product": "CC(C)C(=O)C(=O)OCF + [H][H]", "reaction_enthalpy_ev": 0.983}
{"substituent": "phenyl", "molecule": "O=C(OCF)C(O)c1ccccc1", "product": "O=C(OCF)C(=O)c1ccccc1 + [H][H]", "reaction_enthalpy_ev": 0.882}
{"substituent": "carboxy", "molecule": "O=C(O)C(O)C(=O)OCF", "product": "O=C(O)C(=O)C(=O)OCF + [H][H]", "reaction_enthalpy_ev": 1.252}
{"substituent": "dimethylamino", "molecule": "CN(C)C(O)C(=O)OCF", "product": "CN(C)C(=O)C(=O)OCF + [H][H]", "reaction_enthalpy_ev": 0.300}
{"substituent": "acetyl", "molecule": "CC(=O)C(O)C(=O)OCF", "product": "CC(=O)C(=O)C(=O)OCF + [H][H]", "reaction_enthalpy_ev": 1.205}
{"substituent": "methylsulfonyl", "molecule": "CS(=O)(=O)C(O)C(=O)OCF", "product": "CS(=O)(=O)C(=O)C(=O)OCF + [H][H]", "reaction_enthalpy_ev": 1.350}
{"substituent": "acetamido", "molecule": "CC(=O)NC(O)C(=O)OCF", "product": "CC(=O)NC(=O)C(=O)OCF + [H][H]", "reaction_enthalpy_ev": 0.605}
{"substituent": "methoxycarbonyl", "molecule": "COC(=O)C(O)C(=O)OCF", "product": "COC(=O)C(=O)C(=O)OCF + [H][H]", "reaction_enthalpy_ev": 1.256}